Electron affinities of radicals (computed, gas phase, 298.15 K, ±0.6 kcal/mol):

| radical | anion | electron affinity (kcal/mol) |
| --- | --- | --- |
| CSCOC(=O)[CH]C(=O)O | CSCOC(=O)[CH-]C(=O)O | 74.9 |
| CSCOC(=O)CC([O])=O | CSCOC(=O)CC(=O)[O-] | 92.8 |
| [CH2]C(=O)NC1CCC(C(C)(C)C)C1 | [CH2-]C(=O)NC1CCC(C(C)(C)C)C1 | 37.2 |
| CC(=O)[N]C1CCC(C(C)(C)C)C1 | CC(=O)[N-]C1CCC(C(C)(C)C)C1 | 62.7 |
| [CH2]C(=O)NCN(C)C(=O)CS(C)(=O)=O | [CH2-]C(=O)NCN(C)C(=O)CS(C)(=O)=O | 52.6 |
| CC(=O)[N]CN(C)C(=O)CS(C)(=O)=O | CC(=O)[N-]CN(C)C(=O)CS(C)(=O)=O | 78.5 |
| CC(=O)NCN(C)C(=O)[CH]S(C)(=O)=O | CC(=O)NCN(C)C(=O)[CH-]S(C)(=O)=O | 74.8 |
| [CH2]S(=O)(=O)CC(=O)N(C)CNC(C)=O | [CH2-]S(=O)(=O)CC(=O)N(C)CNC(C)=O | 61.4 |
| CS[C](O)C(=O)OCN | CS[C-](O)C(=O)OCN | 32.8 |
| C[C](N(C)C)S(=O)(=O)c1cnnc(N(C)C)c1C | Cc1c(S(=O)(=O)[C-](C)N(C)C)cnnc1N(C)C | 46.9 |